Snake of single atoms of Cl and Na, Na6Cl6, computed

Start (Å):
Cl -0.06 0.04 -0.08
Na 1.19 1.95 -0.06
Cl 3.11 2.97 0.03
Na 4.83 1.69 -0.04
Cl 6.04 -0.26 -0.09
Na 7.21 -2.21 0.14
Cl 9.20 -3.10 -0.02
Na 10.73 -1.35 0.10
Cl 11.91 0.63 -0.08
Na 13.38 2.53 -0.03
Cl 15.30 2.73 0.15
Na 16.73 1.01 0.00

Relaxed: Na6Cl6
Energy released: 138 kcal/mol, ±2%

Relaxed positions (Å):
Cl 4.33 0.15 0.08
Na 2.90 2.26 0.12
Cl 4.63 4.05 0.09
Na 6.22 2.06 0.03
Cl 8.28 0.41 -0.04
Na 6.28 -1.54 0.02
Cl 7.81 -3.54 -0.12
Na 9.77 -1.97 -0.18
Cl 12.06 -0.77 -0.23
Na 10.68 1.52 -0.01
Cl 12.68 3.06 0.24
Na 13.95 0.93 0.03